## Computed proton affinities (isolated molecules, 298.15 K, ±2 kJ/mol)

### CS(=O)(=O)C1CCCC1CN

| ion formed | atom | proton affinity (kJ/mol) |
| --- | --- | --- |
| CS(=O)(=O)C1CCCC1C[NH3+] | N | 970.6 |

### CCCC(=O)C=CCOC(C)=O

| ion formed | atom | proton affinity (kJ/mol) |
| --- | --- | --- |
| CCCC(=[OH+])C=CCOC(C)=O | O | 903.5 |
| CCCC(=O)C=CCOC(C)=[OH+] | O | 852.1 |

### ON=Cc1nnc(Cl)o1

| ion formed | atom | proton affinity (kJ/mol) |
| --- | --- | --- |
| ON=Cc1[nH+]nc(Cl)o1 | N | 858.4 |
| ON=Cc1n[nH+]c(Cl)o1 | N | 847.4 |
| O[NH+]=Cc1nnc(Cl)o1 | N | 825.3 |

### COC(=O)C1CCNC(=O)C1

| ion formed | atom | proton affinity (kJ/mol) |
| --- | --- | --- |
| COC(=O)C1CCNC(=[OH+])C1 | O | 921.3 |
| COC(=[OH+])C1CCNC(=O)C1 | O | 822.9 |
| C[OH+]C(=O)C1CCNC(=O)C1 | O | 731.4 |

### C=Cc1ccon1

| ion formed | atom | proton affinity (kJ/mol) |
| --- | --- | --- |
| C=Cc1cco[nH+]1 | N | 868.5 |

### C=CC(O)SC=CC(C)C

| ion formed | atom | proton affinity (kJ/mol) |
| --- | --- | --- |
| C=CC(O)[SH+]C=CC(C)C | S | 852.2 |

### CC(O)CCC=O

| ion formed | atom | proton affinity (kJ/mol) |
| --- | --- | --- |
| CC([OH2+])CCC=O | O | 881.1 |